Vibrations (calculated, gas phase, harmonic):

FC(F)[C@H]1NCCCC[C@@H]2CCC[C@@H]21, C11H19F2N

Frequencies (harmonic, cm-1): 65, 74, 96, 124, 142, 162, 210, 219, 273, 300, 316, 339, 348, 417, 445, 503, 533, 554, 620, 683, 707, 745, 765, 811, 836, 860, 868, 910, 919, 944, 957, 972, 984, 1026, 1031, 1049, 1087, 1090, 1101, 1110, 1142, 1155, 1180, 1190, 1197, 1212, 1219, 1244, 1264, 1272, 1286, 1290, 1310, 1321, 1326, 1340, 1347, 1357, 1364, 1381, 1388, 1397, 1399, 1409, 1409, 1433, 1484, 1487, 1497, 1498, 1507, 1515, 1519, 1521, 2977, 3005, 3024, 3027, 3028, 3031, 3038, 3050, 3057, 3059, 3065, 3072, 3076, 3081, 3083, 3094, 3100, 3112, 3556
Zero-point energy: 185.3 kcal/mol
Entropy at 298.15 K (vibrations below 60 cm^-1 counted as 60): 469.7 J/(mol K)
Rotational constants (GHz): 0.845, 0.617, 0.411

N#C[C@H]1[C@H]2CCN[C@H]2[C@@H](/C=N/c2cnon2)S[C@H]1/C=N\O, C12H14N6O2S

Frequencies (harmonic, cm-1): 30, 34, 48, 56, 69, 104, 117, 126, 129, 149, 163, 173, 198, 225, 258, 274, 327, 341, 358, 391, 407, 432, 476, 532, 537, 566, 628, 635, 658, 687, 712, 720, 730, 752, 798, 812, 822, 858, 875, 882, 889, 907, 913, 925, 928, 939, 957, 1003, 1010, 1013, 1045, 1054, 1074, 1083, 1090, 1120, 1140, 1166, 1199, 1202, 1210, 1244, 1249, 1260, 1280, 1287, 1303, 1321, 1334, 1336, 1354, 1361, 1376, 1381, 1389, 1396, 1449, 1465, 1477, 1500, 1523, 1590, 1700, 1711, 2286, 2981, 3016, 3054, 3058, 3061, 3065, 3072, 3075, 3110, 3132, 3185, 3281, 3496, 3839
Zero-point energy: 168.6 kcal/mol
Entropy at 298.15 K (vibrations below 60 cm^-1 counted as 60): 593.3 J/(mol K)
Rotational constants (GHz): 0.536, 0.154, 0.136

N#C[C@H]1[C@H]2CCN[C@@H]2[C@@H](/C=N/c2cnon2)S[C@@H]1/C=N/O, C12H14N6O2S

Frequencies (harmonic, cm-1): 26, 26, 39, 56, 68, 88, 102, 112, 120, 130, 144, 190, 205, 222, 258, 289, 312, 336, 354, 368, 407, 417, 430, 448, 457, 534, 555, 619, 630, 660, 688, 705, 712, 754, 772, 806, 807, 832, 882, 887, 893, 928, 940, 947, 962, 984, 999, 1010, 1025, 1034, 1056, 1072, 1077, 1096, 1102, 1148, 1161, 1170, 1189, 1196, 1221, 1235, 1248, 1266, 1284, 1288, 1296, 1314, 1324, 1353, 1362, 1364, 1374, 1391, 1415, 1438, 1448, 1467, 1471, 1503, 1524, 1588, 1694, 1700, 2292, 3012, 3048, 3058, 3062, 3063, 3067, 3072, 3079, 3107, 3127, 3135, 3282, 3490, 3839
Zero-point energy: 168.3 kcal/mol
Entropy at 298.15 K (vibrations below 60 cm^-1 counted as 60): 603.5 J/(mol K)
Rotational constants (GHz): 0.445, 0.152, 0.141